## Computed geometry and vibrations (isolated molecules, Å, at the energy minimum)

### CC(=O)C/C=C\CC(N)=O, C7H11NO2

21
CC(=O)C/C=C\CC(N)=O
H 0.4660 1.9687 1.4190
H 1.2748 -0.0772 2.4072
H 1.6673 -0.7812 0.8306
H 1.3337 -0.5562 -1.2333
C 0.9319 -0.1986 1.3800
C 0.7219 1.1566 0.7499
C -0.0814 0.3379 -2.5959
H -1.4509 0.3568 2.6555
N -0.9123 -0.7095 -2.3769
H -2.2885 -1.1793 2.2969
H 0.6066 2.4268 -0.8963
C -1.3286 -0.7151 2.4983
H -0.8288 -1.2659 -1.5420
C 1.1024 0.4248 -1.6418
H 1.9466 0.7767 -2.2337
C 0.7966 1.4150 -0.5587
H -0.9033 -1.1293 3.4135
C -0.3791 -0.9616 1.3612
H -1.7661 -0.7385 -2.9044
O -0.6535 -1.7114 0.4460
O -0.2552 1.1606 -3.4752

Frequencies (harmonic, cm-1): 24, 57, 74, 124, 129, 147, 216, 235, 382, 426, 440, 449, 515, 536, 580, 599, 638, 724, 756, 829, 883, 912, 944, 963, 1004, 1024, 1051, 1082, 1132, 1181, 1216, 1257, 1276, 1298, 1311, 1396, 1399, 1424, 1469, 1482, 1484, 1495, 1645, 1698, 1761, 1768, 3042, 3066, 3070, 3113, 3127, 3134, 3159, 3166, 3179, 3560, 3706
Zero-point energy: 109.7 kcal/mol
Entropy at 298.15 K (vibrations below 60 cm^-1 counted as 60): 435.9 J/(mol K)
Rotational constants (GHz): 2.271, 0.812, 0.672

### CC(=O)C/C=C/CCN, C7H13NO

22
CC(=O)C/C=C/CCN
C -0.5567 1.1806 0.6507
H -0.7563 -0.7765 1.3441
C 1.3873 -0.3125 1.1004
C -0.0671 0.0171 1.0764
C 1.7935 -1.2174 -0.0535
H -1.2319 -0.4212 -1.3172
H -1.7810 1.9519 -1.6405
H 3.1842 -2.5681 0.8250
H -3.4253 1.5184 -1.1800
C 3.1711 -1.8203 0.0310
H -2.6080 0.7458 1.0274
N -2.2030 -0.1437 -1.4128
H -2.4566 -0.2849 -2.3806
H 3.9068 -1.0601 0.2924
H 0.1359 1.9613 0.3459
C -2.3770 1.2544 -1.0371
H 3.4311 -2.2897 -0.9123
C -2.0136 1.4425 0.4357
H 1.9932 0.5949 1.0178
H -2.2692 2.4583 0.7416
O 1.0548 -1.4347 -0.9881
H 1.6878 -0.7959 2.0336

Frequencies (harmonic, cm-1): 42, 54, 78, 109, 112, 174, 231, 301, 317, 350, 376, 458, 475, 518, 617, 784, 819, 855, 871, 903, 916, 965, 986, 997, 1033, 1101, 1118, 1140, 1173, 1189, 1202, 1246, 1327, 1330, 1344, 1357, 1374, 1397, 1422, 1457, 1474, 1485, 1487, 1519, 1667, 1728, 1773, 2965, 3026, 3044, 3044, 3068, 3072, 3097, 3114, 3125, 3155, 3165, 3487, 3584
Zero-point energy: 120.9 kcal/mol
Entropy at 298.15 K (vibrations below 60 cm^-1 counted as 60): 431.4 J/(mol K)
Rotational constants (GHz): 3.194, 0.809, 0.680

### CC(=O)C/C=C\CCN, C7H13NO

22
CC(=O)C/C=C\CCN
C 1.3962 0.2564 -1.3542
C 1.7388 -1.0186 -0.6426
H 2.9690 -0.1056 0.8702
H -3.3817 0.9606 1.4811
H -0.9724 -0.8620 -0.7083
O -1.2525 1.9678 0.5595
N 0.9332 -0.2442 1.5357
H 2.5884 -1.4927 -1.1368
H -1.8546 0.1678 -1.8156
C 0.1761 0.7791 -1.5075
C -1.7101 0.9235 0.1504
C 2.0961 -0.7679 0.8212
C -2.9090 0.2731 0.7868
H -2.5696 -0.6127 1.3255
H 1.1350 -0.1758 2.5242
H -3.6224 -0.0539 0.0309
H 0.7284 0.6973 1.2197
H 0.9081 -1.7233 -0.6738
H 2.3802 -1.7138 1.2828
H 2.2358 0.8294 -1.7326
H 0.0876 1.7416 -1.9952
C -1.1006 0.1740 -1.0215

Frequencies (harmonic, cm-1): 34, 77, 90, 121, 128, 186, 251, 294, 341, 370, 425, 454, 506, 561, 617, 726, 846, 850, 853, 902, 919, 949, 989, 1004, 1038, 1055, 1115, 1133, 1172, 1191, 1216, 1254, 1293, 1343, 1345, 1356, 1394, 1418, 1433, 1462, 1476, 1487, 1496, 1517, 1661, 1712, 1773, 2982, 3024, 3044, 3048, 3077, 3095, 3102, 3117, 3145, 3162, 3176, 3489, 3578
Zero-point energy: 121.3 kcal/mol
Entropy at 298.15 K (vibrations below 60 cm^-1 counted as 60): 422.2 J/(mol K)
Rotational constants (GHz): 2.411, 1.070, 0.904

### CC(=O)C/C=C/CCc1ccccc1, C13H16O

30
CC(=O)C/C=C/CCc1ccccc1
C -0.7572 2.3267 -0.8899
H -2.6882 1.8466 -1.7201
H 0.7448 1.6951 3.4758
C -1.4698 -1.0521 -0.8110
H -0.7967 -2.3577 -2.3740
H -1.2147 0.0005 -2.5956
C 0.5134 -2.5294 -0.7117
C 0.2341 1.8110 0.1169
C -1.5479 0.0460 -1.5622
H -0.8160 2.6186 1.8046
C 0.0334 2.0298 1.4802
C -1.9670 1.3836 -1.0437
H -0.1030 -3.4067 1.1522
C 1.3338 1.0502 -0.2798
C 2.2160 0.5257 0.6591
H 1.4975 0.8567 -1.3321
H -1.7787 -0.9986 0.2282
O 1.4930 -2.5217 -1.4239
H -1.1147 3.3116 -0.5861
C 0.6159 -2.6749 0.7844
H -0.2693 2.4447 -1.8592
H 3.0559 -0.0696 0.3288
H 2.6937 0.3517 2.7466
C 0.9120 1.5085 2.4240
H 0.3846 -1.7156 1.2504
H -2.4528 1.2662 -0.0732
H 1.6258 -2.9649 1.0573
C -0.8824 -2.3478 -1.2896
H -1.5030 -3.1890 -0.9713
C 2.0077 0.7548 2.0149

Frequencies (harmonic, cm-1): 17, 34, 39, 68, 86, 103, 131, 144, 231, 285, 298, 350, 407, 412, 416, 462, 500, 539, 573, 588, 628, 712, 763, 774, 784, 826, 860, 869, 900, 920, 954, 978, 987, 998, 1005, 1014, 1019, 1046, 1049, 1073, 1098, 1115, 1158, 1172, 1199, 1212, 1228, 1235, 1255, 1290, 1321, 1332, 1338, 1360, 1368, 1378, 1393, 1470, 1474, 1487, 1488, 1489, 1496, 1533, 1631, 1652, 1720, 1771, 3034, 3038, 3041, 3042, 3081, 3092, 3114, 3120, 3131, 3144, 3160, 3164, 3175, 3184, 3194, 3205
Zero-point energy: 160.7 kcal/mol
Entropy at 298.15 K (vibrations below 60 cm^-1 counted as 60): 498.6 J/(mol K)
Rotational constants (GHz): 0.847, 0.607, 0.426

### CC(=O)C/C=C/COC(C)=O, C8H12O3

23
CC(=O)C/C=C/COC(C)=O
H 1.0967 1.7851 1.5833
C 0.7294 1.7152 0.5610
C 0.9836 -4.2580 -1.0260
H 1.8540 -4.8913 -1.1633
H 1.5012 -0.0179 -1.3521
O -0.2997 2.7135 0.3823
H 0.5044 -4.4934 -0.0751
H -2.7569 4.0868 2.0132
O -1.1457 2.1233 2.3795
C 0.2262 0.3428 0.2688
H 1.5129 1.9984 -0.1358
H 0.2514 -4.4488 -1.8109
C 1.3927 -2.8086 -1.0324
C 0.2569 -1.7999 -0.9996
H -0.5492 -0.0383 0.9231
O 2.5522 -2.4660 -1.0736
H -1.7680 4.7389 0.6743
C -2.2246 3.8495 1.0992
C 0.7119 -0.4068 -0.7195
H -2.9256 3.4506 0.3675
C -1.1858 2.8080 1.3884
H -0.4895 -2.1239 -0.2719
H -0.2286 -1.8592 -1.9805

Frequencies (harmonic, cm-1): 25, 36, 51, 58, 75, 88, 117, 156, 227, 272, 302, 330, 406, 468, 494, 506, 607, 612, 671, 768, 847, 854, 868, 956, 988, 1003, 1008, 1040, 1059, 1073, 1117, 1153, 1190, 1228, 1272, 1298, 1319, 1336, 1370, 1398, 1405, 1423, 1454, 1475, 1482, 1487, 1488, 1492, 1728, 1779, 1794, 3013, 3044, 3066, 3077, 3078, 3114, 3143, 3144, 3165, 3165, 3172, 3182
Zero-point energy: 118.7 kcal/mol
Entropy at 298.15 K (vibrations below 60 cm^-1 counted as 60): 483.8 J/(mol K)
Rotational constants (GHz): 3.403, 0.344, 0.334

### CC(=O)C/C=C\COP(=O)(O)O, C6H11O5P

23
CC(=O)C/C=C\COP(=O)(O)O
O 1.6051 -1.5284 -0.8629
H -1.0231 1.0932 0.7215
H 0.6153 2.4052 -2.2384
C -1.1382 -0.9717 1.1045
O 1.4390 0.2967 0.9280
O -0.7255 -1.9672 0.5396
H -2.0942 -0.3889 2.9421
C -1.4845 0.0846 -1.1410
C -1.6024 0.2536 0.3398
O 3.5960 -0.2862 -0.4058
H 0.3110 2.0235 -0.5354
H -2.6434 0.4327 0.6236
C 0.4958 1.5995 -1.5195
P 2.0334 -0.1218 -0.3424
H 4.0573 0.5213 -0.1677
H -1.0884 -1.8662 3.0379
C -0.5869 0.6595 -1.9458
H 0.7453 -1.8044 -0.4927
O 1.7783 0.9328 -1.5004
H -0.5933 0.3941 -2.9956
C -1.1847 -0.8786 2.5986
H -2.1793 -0.6174 -1.5860
H -0.3326 -0.2659 2.8981

Frequencies (harmonic, cm-1): 71, 82, 104, 113, 135, 151, 157, 188, 198, 275, 312, 356, 364, 390, 447, 453, 472, 504, 544, 560, 582, 631, 734, 809, 849, 862, 941, 944, 969, 992, 1012, 1023, 1041, 1063, 1074, 1142, 1170, 1198, 1238, 1282, 1300, 1306, 1346, 1392, 1395, 1437, 1465, 1476, 1487, 1518, 1715, 1754, 3037, 3046, 3087, 3111, 3124, 3140, 3160, 3166, 3180, 3555, 3867
Zero-point energy: 112.2 kcal/mol
Entropy at 298.15 K (vibrations below 60 cm^-1 counted as 60): 472.0 J/(mol K)
Rotational constants (GHz): 1.210, 0.711, 0.560